Conformers, computed (gas phase, atoms numbered as in the SMILES, hydrogens last, machine-learned potential, ±0.4 kJ/mol)

**O=C(/C=C/C1CC1)COc1ccccc1**

conformer,shape,relative energy (kJ/mol)
1,O1-C2-C3-C4 172°; C3-C4-C5-C6 -143°; O1-C2-C8-O9 145°; C2-C8-O9-C10 -67°; C8-O9-C10-C11 -3°,0.0
2,O1-C2-C3-C4 -4°; C3-C4-C5-C6 44°; O1-C2-C8-O9 162°; C2-C8-O9-C10 -69°; C8-O9-C10-C11 176°,3.2
3,O1-C2-C3-C4 4°; C3-C4-C5-C6 24°; O1-C2-C8-O9 -162°; C2-C8-O9-C10 68°; C8-O9-C10-C11 -176°,3.2
4,O1-C2-C3-C4 -4°; C3-C4-C5-C6 -3°; O1-C2-C8-O9 162°; C2-C8-O9-C10 -69°; C8-O9-C10-C11 179°,3.7
5,O1-C2-C3-C4 -170°; C3-C4-C5-C6 37°; O1-C2-C8-O9 -142°; C2-C8-O9-C10 68°; C8-O9-C10-C11 0°,7.3

**O=C(CCl)SCB(O)O**

conformer,shape,relative energy (kJ/mol)
1,O1-C2-C3-Cl4 -34°; O1-C2-S5-C6 -7°; C2-S5-C6-B7 77°; S5-C6-B7-O8 109°; C6-B7-O8-H14 -180°; hydrogen bond O9-H···O1 1.92 Å,0.0
2,O1-C2-C3-Cl4 -102°; O1-C2-S5-C6 -179°; C2-S5-C6-B7 -173°; S5-C6-B7-O8 -54°; C6-B7-O8-H14 179°,35.5
3,O1-C2-C3-Cl4 -2°; O1-C2-S5-C6 -178°; C2-S5-C6-B7 70°; S5-C6-B7-O8 -164°; C6-B7-O8-H14 0°,39.5
4,O1-C2-C3-Cl4 3°; O1-C2-S5-C6 -174°; C2-S5-C6-B7 86°; S5-C6-B7-O8 -88°; C6-B7-O8-H14 176°,43.2

15
O=C(CCl)SCB(O)O conformer 1, 0.0 kJ/mol
O -1.22 0.65 0.79
C -0.09 0.59 1.21
C 0.40 1.41 2.39
Cl -0.36 3.00 2.45
S 1.15 -0.48 0.60
C 0.19 -1.51 -0.54
B -0.14 -0.76 -1.90
O 0.50 -1.19 -3.02
O -1.02 0.26 -1.98
H 0.15 0.87 3.30
H 1.48 1.54 2.34
H 0.81 -2.38 -0.71
H -0.71 -1.81 -0.01
H 0.25 -0.68 -3.79
H -1.38 0.49 -1.12

15
O=C(CCl)SCB(O)O conformer 2, 35.5 kJ/mol
O -1.43 2.89 -1.03
C -0.68 2.02 -0.67
C 0.83 2.22 -0.73
Cl 1.50 1.38 -2.15
S -1.35 0.50 -0.07
C 0.09 -0.51 0.39
B -0.43 -1.96 0.77
O -1.39 -2.06 1.72
O 0.07 -3.10 0.22
H 1.01 3.28 -0.86
H 1.33 1.84 0.15
H 0.57 -0.06 1.26
H 0.80 -0.54 -0.43
H -1.65 -2.97 1.88
H 0.73 -2.94 -0.46

15
O=C(CCl)SCB(O)O conformer 3, 39.5 kJ/mol
O 3.00 -0.80 -0.36
C 1.87 -0.41 -0.41
C 0.74 -1.13 -1.13
Cl 1.31 -2.57 -1.97
S 1.47 1.11 0.43
C -0.32 1.35 0.20
B -1.25 0.33 0.99
O -2.56 0.18 0.67
O -0.79 -0.42 2.01
H 0.29 -0.46 -1.86
H -0.02 -1.43 -0.42
H -0.48 2.35 0.61
H -0.55 1.43 -0.86
H -2.86 0.73 -0.06
H 0.14 -0.26 2.18

15
O=C(CCl)SCB(O)O conformer 4, 43.2 kJ/mol
O 1.69 -0.98 2.47
C 1.33 -0.47 1.44
C 1.76 -0.94 0.07
Cl 2.78 -2.38 0.15
S 0.29 0.96 1.54
C -0.22 1.36 -0.17
B -1.49 0.51 -0.54
O -1.29 -0.74 -1.06
O -2.70 1.06 -0.29
H 0.89 -1.17 -0.54
H 2.33 -0.15 -0.42
H 0.63 1.24 -0.85
H -0.46 2.42 -0.13
H -2.08 -1.25 -1.22
H -3.46 0.50 -0.46

**C=C(C)CC(=N)CO**

conformer,shape,relative energy (kJ/mol)
1,C1-C2-C4-C5 -103°; C2-C4-C5-N6 25°; C4-C5-C7-O8 -174°; C5-C7-O8-H19 -4°; hydrogen bond O8-H···N6 2.00 Å,0.0
2,C1-C2-C4-C5 -118°; C2-C4-C5-N6 -118°; C4-C5-C7-O8 -180°; C5-C7-O8-H19 -1°; hydrogen bond O8-H···N6 1.99 Å,3.3
3,C1-C2-C4-C5 10°; C2-C4-C5-N6 -95°; C4-C5-C7-O8 -174°; C5-C7-O8-H19 -5°; hydrogen bond O8-H···N6 2.00 Å,5.3
4,C1-C2-C4-C5 -107°; C2-C4-C5-N6 -96°; C4-C5-C7-O8 -172°; C5-C7-O8-H19 78°; hydrogen bond N6-H···O8 2.26 Å,12.0

19
C=C(C)CC(=N)CO conformer 1, 0.0 kJ/mol
C -2.42 0.04 -0.62
C -1.21 0.59 -0.47
C -1.01 1.94 0.15
C 0.04 -0.13 -0.89
C 0.79 -0.73 0.28
N 0.30 -1.06 1.40
C 2.27 -0.97 0.08
O 2.85 -1.64 1.16
H -3.31 0.55 -0.31
H -2.53 -0.93 -1.08
H -1.96 2.38 0.45
H -0.38 1.87 1.04
H -0.52 2.62 -0.54
H -0.20 -0.95 -1.57
H 0.71 0.54 -1.43
H -0.70 -0.86 1.44
H 2.40 -1.54 -0.84
H 2.75 0.00 -0.08
H 2.14 -1.73 1.81

19
C=C(C)CC(=N)CO conformer 2, 3.3 kJ/mol
C -2.32 -0.41 -0.21
C -1.07 -0.35 -0.66
C -0.68 0.48 -1.85
C 0.04 -1.12 -0.01
C 1.12 -0.23 0.54
N 2.34 -0.20 0.18
C 0.72 0.74 1.63
O 1.79 1.53 2.07
H -3.12 0.15 -0.68
H -2.58 -1.01 0.65
H -0.24 -0.14 -2.63
H -1.53 1.01 -2.26
H 0.08 1.22 -1.57
H -0.36 -1.72 0.81
H 0.50 -1.81 -0.73
H 2.53 -0.88 -0.56
H -0.09 1.37 1.26
H 0.31 0.16 2.46
H 2.55 1.23 1.55

19
C=C(C)CC(=N)CO conformer 3, 5.3 kJ/mol
C 0.51 -0.46 1.66
C 0.54 0.64 0.92
C 0.79 2.00 1.51
C 0.33 0.64 -0.58
C -0.13 -0.67 -1.13
N 0.61 -1.58 -1.62
C -1.61 -0.95 -1.08
O -1.92 -2.25 -1.50
H 0.67 -0.42 2.73
H 0.33 -1.44 1.23
H 0.98 1.93 2.58
H 1.65 2.47 1.04
H -0.06 2.66 1.35
H -0.40 1.42 -0.83
H 1.27 0.94 -1.06
H 1.59 -1.31 -1.62
H -1.96 -0.79 -0.06
H -2.11 -0.21 -1.71
H -1.08 -2.62 -1.81

19
C=C(C)CC(=N)CO conformer 4, 12.0 kJ/mol
C 1.39 1.26 1.25
C 1.04 0.04 0.85
C 0.71 -1.06 1.81
C 0.96 -0.32 -0.62
C -0.48 -0.46 -1.05
N -1.04 -1.60 -1.08
C -1.17 0.84 -1.40
O -2.56 0.70 -1.62
H 1.43 1.51 2.30
H 1.64 2.03 0.54
H 1.42 -1.88 1.72
H -0.27 -1.49 1.58
H 0.71 -0.71 2.84
H 1.46 -1.27 -0.80
H 1.45 0.46 -1.21
H -2.01 -1.48 -1.38
H -0.75 1.22 -2.34
H -0.96 1.58 -0.63
H -2.99 0.63 -0.76